Conformers, computed (isolated molecules, atoms numbered as in the SMILES, hydrogens last, from a machine-learned potential, ±0.4 kJ/mol)

C#CC[C@@H](O)/C=C/C(=O)OC:

{"conformer": "1", "shape": "C2-C3-C4-O5 58°; C3-C4-O5-H16 -53°; C3-C4-C6-C7 -121°; C6-C7-C8-O9 -1°; C7-C8-O10-C11 180°", "delta_e_kj_per_mol": 0.00}
{"conformer": "2", "shape": "C2-C3-C4-O5 -59°; C3-C4-O5-H16 53°; C3-C4-C6-C7 -129°; C6-C7-C8-O9 0°; C7-C8-O10-C11 180°", "delta_e_kj_per_mol": 2.04}
{"conformer": "3", "shape": "C2-C3-C4-O5 58°; C3-C4-O5-H16 -52°; C3-C4-C6-C7 108°; C6-C7-C8-O9 2°; C7-C8-O10-C11 179°", "delta_e_kj_per_mol": 4.76}
{"conformer": "4", "shape": "C2-C3-C4-O5 -60°; C3-C4-O5-H16 55°; C3-C4-C6-C7 -129°; C6-C7-C8-O9 -180°; C7-C8-O10-C11 -179°", "delta_e_kj_per_mol": 4.97}
{"conformer": "5", "shape": "C2-C3-C4-O5 173°; C3-C4-O5-H16 174°; C3-C4-C6-C7 117°; C6-C7-C8-O9 -1°; C7-C8-O10-C11 180°", "delta_e_kj_per_mol": 6.36}

C#CC[C@@H](O)/C=C\C(=O)OC:

{"conformer": "1", "shape": "C2-C3-C4-O5 179°; C3-C4-O5-H16 -168°; C3-C4-C6-C7 176°; C6-C7-C8-O9 12°; C7-C8-O10-C11 180°; hydrogen bond O5-H···O9 1.94 Å", "delta_e_kj_per_mol": 0.00}
{"conformer": "2", "shape": "C2-C3-C4-O5 56°; C3-C4-O5-H16 -54°; C3-C4-C6-C7 82°; C6-C7-C8-O9 -9°; C7-C8-O10-C11 -180°", "delta_e_kj_per_mol": 2.03}
{"conformer": "3", "shape": "C2-C3-C4-O5 174°; C3-C4-O5-H16 67°; C3-C4-C6-C7 -81°; C6-C7-C8-O9 -1°; C7-C8-O10-C11 -179°; hydrogen bond O5-H···O9 1.81 Å", "delta_e_kj_per_mol": 3.61}
{"conformer": "4", "shape": "C2-C3-C4-O5 174°; C3-C4-O5-H16 67°; C3-C4-C6-C7 -85°; C6-C7-C8-O9 4°; C7-C8-O10-C11 -179°; hydrogen bond O5-H···O9 1.80 Å", "delta_e_kj_per_mol": 3.67}
{"conformer": "5", "shape": "C2-C3-C4-O5 -59°; C3-C4-O5-H16 49°; C3-C4-C6-C7 84°; C6-C7-C8-O9 -10°; C7-C8-O10-C11 180°", "delta_e_kj_per_mol": 4.29}